Geometry and vibrations, calculated (isolated molecules, Å, at the energy minimum):

CS(=O)(=O)[C@@H]1CC[C@@H](/C=C\COC(=O)[C@@H](N)c2nnno2)CCN1, C13H21N5O5S:

Frequencies (harmonic, cm-1): 26, 33, 36, 45, 59, 65, 71, 80, 85, 108, 153, 171, 184, 193, 200, 205, 216, 223, 236, 253, 258, 296, 303, 318, 327, 351, 385, 393, 409, 457, 479, 484, 512, 531, 554, 564, 580, 689, 697, 703, 706, 726, 764, 772, 781, 787, 796, 818, 861, 884, 898, 907, 933, 948, 965, 969, 978, 980, 995, 1011, 1032, 1044, 1047, 1062, 1069, 1081, 1089, 1126, 1138, 1161, 1167, 1186, 1215, 1223, 1245, 1269, 1280, 1281, 1302, 1309, 1317, 1338, 1347, 1348, 1353, 1358, 1373, 1382, 1394, 1395, 1404, 1416, 1423, 1423, 1435, 1448, 1461, 1463, 1478, 1491, 1495, 1513, 1517, 1518, 1589, 1651, 1698, 1804, 3001, 3002, 3032, 3042, 3044, 3049, 3053, 3061, 3072, 3092, 3096, 3120, 3126, 3138, 3140, 3166, 3173, 3176, 3514, 3516, 3614
Zero-point energy: 9.906 eV
Entropy at 298.15 K (vibrations below 60 cm^-1 counted as 60): 683.5 J/(mol K)
Rotational constants (GHz): 0.297, 0.170, 0.142

45
C13H21N5O5S
H 0.83 4.08 1.59
C 1.11 -1.82 -0.14
H -3.20 1.99 -2.15
C -0.36 -1.84 -0.54
H 1.69 -2.13 -1.01
H 1.83 -1.03 2.34
O 0.25 2.47 0.44
C -0.19 -4.15 -2.19
H -1.90 -1.21 2.33
N 0.15 0.84 -2.71
H -1.59 1.00 -0.82
C 2.21 1.03 2.22
O -2.37 -3.44 -0.96
H -0.14 2.88 2.42
H -0.48 -1.41 -1.53
O 0.32 3.02 -2.60
H 1.29 -2.57 0.64
H -0.55 0.81 1.94
H -0.07 -0.08 3.38
O -0.50 -4.34 0.40
S -0.96 -3.55 -0.71
H -0.49 -2.23 2.06
H -0.45 -3.49 -3.01
H 2.71 3.01 2.47
C 1.39 -0.18 1.82
H 3.21 0.79 2.56
C 0.67 3.01 1.71
C -0.07 -0.11 2.28
H -3.04 3.22 -1.07
O -1.72 3.54 0.67
C 1.93 2.33 2.16
C -0.99 2.79 0.07
H -2.19 -1.41 0.18
H 2.68 -0.40 0.13
H 0.88 -4.21 -2.04
H -0.61 -5.14 -2.35
C 1.60 -0.45 0.32
N 1.14 1.28 -3.57
C -0.94 -1.26 1.81
N -2.56 2.67 -1.78
N 1.27 2.52 -3.53
C -1.41 2.03 -1.17
C -0.30 1.93 -2.17
H 1.15 0.34 -0.27
N -1.23 -1.14 0.38

CS(=O)(=O)[C@@H]1CC[C@H](/C=C\COC(=O)[C@@H](N)c2nnno2)CCN1, C13H21N5O5S:

Frequencies (harmonic, cm-1): 4, 14, 26, 28, 45, 47, 59, 70, 90, 124, 149, 162, 183, 198, 210, 214, 222, 243, 246, 250, 285, 296, 314, 318, 332, 342, 375, 405, 414, 434, 463, 479, 512, 533, 555, 598, 606, 639, 667, 677, 686, 705, 749, 763, 785, 788, 835, 863, 890, 892, 928, 933, 936, 947, 972, 973, 979, 980, 996, 1006, 1020, 1041, 1046, 1060, 1082, 1086, 1103, 1141, 1155, 1156, 1169, 1185, 1209, 1213, 1235, 1260, 1266, 1279, 1290, 1293, 1320, 1323, 1327, 1340, 1351, 1355, 1364, 1366, 1382, 1391, 1397, 1405, 1413, 1425, 1442, 1452, 1457, 1469, 1475, 1489, 1489, 1508, 1509, 1518, 1570, 1657, 1706, 1806, 2955, 2998, 3024, 3032, 3040, 3045, 3063, 3072, 3083, 3084, 3089, 3090, 3092, 3132, 3135, 3169, 3182, 3184, 3512, 3540, 3600
Zero-point energy: 9.891 eV
Entropy at 298.15 K (vibrations below 60 cm^-1 counted as 60): 685.7 J/(mol K)
Rotational constants (GHz): 0.402, 0.106, 0.092

45
C13H21N5O5S
H -0.71 -0.45 -1.72
O -0.94 -2.85 -0.34
C -0.70 0.53 -1.26
N -2.18 -2.86 0.38
H 0.34 2.70 2.27
C -1.92 0.66 -0.35
C 0.65 0.73 -0.56
N -2.29 -3.98 0.90
H 0.73 -4.40 -1.83
H 0.51 -6.44 -0.36
C 1.93 -3.47 -0.34
N -2.13 2.04 0.10
H 1.69 1.48 -2.34
C -0.45 -4.07 -0.13
H 0.01 1.02 1.99
H -1.36 6.03 0.71
H 1.70 -5.77 0.55
C 2.69 -0.23 -1.71
H -2.11 1.85 2.23
C 0.86 -4.48 -0.75
H -1.33 4.65 -0.44
O 2.62 -3.62 0.63
H 0.46 2.87 -0.39
H -2.80 0.37 -0.92
H -0.80 1.28 -2.05
C 1.73 0.68 -1.59
H -3.11 2.26 0.13
N -1.21 -4.80 0.61
O -1.41 4.37 3.05
H 3.88 -1.78 -0.80
C -1.05 5.00 0.55
N 1.29 -5.80 -0.38
O 1.95 -2.43 -1.15
C -0.08 2.01 1.54
C 0.74 2.03 0.25
H 0.78 -0.11 0.14
H -1.85 -0.04 0.49
H 1.79 2.18 0.52
H 3.39 -0.16 -2.53
C -1.57 2.34 1.40
O -3.34 4.23 1.49
H 2.66 -1.11 0.27
H 0.02 4.89 0.73
S -1.94 4.06 1.76
C 2.87 -1.37 -0.76

CS(=O)(=O)[C@@H]1CC[C@@H](/C=C/N)C1, C8H15NO2S:

Frequencies (harmonic, cm-1): 35, 51, 80, 118, 147, 185, 194, 237, 240, 274, 316, 341, 374, 389, 414, 457, 510, 522, 590, 662, 668, 702, 786, 823, 839, 905, 929, 937, 963, 968, 977, 982, 1012, 1063, 1098, 1108, 1140, 1153, 1175, 1185, 1226, 1266, 1274, 1292, 1300, 1310, 1335, 1345, 1348, 1354, 1359, 1373, 1424, 1463, 1464, 1490, 1493, 1510, 1656, 1738, 3029, 3040, 3054, 3056, 3062, 3085, 3107, 3115, 3116, 3119, 3168, 3170, 3175, 3558, 3662
Zero-point energy: 6.267 eV
Entropy at 298.15 K (vibrations below 60 cm^-1 counted as 60): 471.5 J/(mol K)
Rotational constants (GHz): 1.858, 0.390, 0.361

27
C8H15NO2S
H -0.19 -0.54 1.73
C -1.11 0.95 0.38
C 2.93 -1.76 0.09
H 2.95 0.26 0.62
O -2.34 -1.30 -0.14
H -1.35 1.88 0.88
C 0.10 0.25 1.04
H 1.35 1.70 -0.88
C 0.77 0.83 -1.18
H -1.27 0.43 -1.72
C 0.95 -0.28 -0.13
H 4.43 -3.00 0.66
O -2.87 -0.13 1.98
C -0.73 1.15 -1.11
H 2.35 -2.59 -0.30
S -2.55 -0.08 0.58
H -3.96 1.78 0.27
C -3.83 0.83 -0.23
H -0.98 2.15 -1.46
H 0.67 0.99 1.60
N 4.28 -2.07 0.32
H 0.48 -1.19 -0.51
H 4.76 -1.39 0.88
H 1.09 0.53 -2.17
H -3.58 0.96 -1.28
H -4.73 0.22 -0.13
C 2.37 -0.56 0.23

CS(=O)(=O)[C@@H]1CC[C@@H](/C=C\N)C1, C8H15NO2S:

Frequencies (harmonic, cm-1): 38, 47, 76, 102, 177, 191, 196, 228, 264, 278, 324, 354, 375, 417, 488, 510, 534, 542, 626, 648, 688, 694, 728, 772, 840, 900, 930, 941, 952, 968, 973, 984, 1014, 1047, 1095, 1106, 1127, 1140, 1167, 1182, 1222, 1258, 1269, 1294, 1299, 1304, 1321, 1347, 1352, 1356, 1364, 1384, 1457, 1463, 1464, 1486, 1496, 1513, 1658, 1717, 3014, 3036, 3051, 3063, 3070, 3085, 3108, 3110, 3129, 3168, 3176, 3178, 3197, 3551, 3664
Zero-point energy: 6.279 eV
Entropy at 298.15 K (vibrations below 60 cm^-1 counted as 60): 467.2 J/(mol K)
Rotational constants (GHz): 1.406, 0.542, 0.450

27
C8H15NO2S
C 1.48 1.47 -1.44
O -1.67 -1.45 2.78
H -1.05 2.89 -2.88
H 2.08 1.55 1.44
H 0.02 1.40 0.11
H -2.24 -2.06 -0.63
H 1.17 -1.18 -0.99
C 1.02 -0.32 1.88
C 0.88 0.82 -0.24
H 0.39 -2.24 1.00
H 1.21 2.51 -3.25
C 0.15 -1.18 0.92
S -1.56 -1.05 1.41
C 0.38 -0.61 -0.49
H -3.43 -2.20 0.69
O -2.06 0.24 1.00
H 2.73 0.13 0.62
H -1.11 1.92 -1.53
H -0.50 -0.64 -1.13
H -1.99 -3.26 0.68
C 0.74 2.06 -2.39
C -2.38 -2.28 0.42
N -0.66 2.09 -2.41
C 1.81 0.62 0.95
H 2.55 1.44 -1.57
H 1.64 -0.94 2.51
H 0.37 0.27 2.54

CS(=O)(=O)[C@@H]1CC[C@H](/C=C/N)C1, C8H15NO2S:

Frequencies (harmonic, cm-1): 31, 54, 74, 111, 170, 175, 196, 228, 260, 268, 311, 341, 345, 394, 437, 463, 511, 519, 605, 631, 672, 710, 780, 826, 841, 905, 928, 946, 962, 967, 976, 984, 1033, 1052, 1083, 1097, 1154, 1168, 1175, 1184, 1232, 1252, 1271, 1291, 1310, 1318, 1333, 1344, 1346, 1351, 1359, 1374, 1420, 1463, 1464, 1486, 1495, 1509, 1656, 1737, 3015, 3044, 3050, 3062, 3065, 3086, 3109, 3113, 3122, 3124, 3166, 3168, 3175, 3556, 3660
Zero-point energy: 6.267 eV
Entropy at 298.15 K (vibrations below 60 cm^-1 counted as 60): 472.1 J/(mol K)
Rotational constants (GHz): 1.995, 0.371, 0.347

27
C8H15NO2S
H 2.98 -2.59 2.22
H 2.39 1.61 -0.30
C 0.19 1.66 -0.41
H -0.07 2.55 -0.99
H 0.18 1.92 0.65
C -2.12 0.66 -0.07
H -3.21 0.41 -1.85
H 1.89 -1.04 -1.19
H 2.62 -2.99 0.52
N -4.55 0.64 -0.26
C -3.25 0.59 -0.78
C 1.56 1.10 -0.79
H -4.60 1.03 0.67
H -0.86 0.35 -1.75
H 1.29 -2.56 1.65
H -5.22 1.08 -0.87
O 3.93 -0.51 0.55
H -0.13 -0.68 1.01
H 1.73 1.17 -1.87
O 2.09 0.10 2.10
H -0.31 -1.65 -0.46
C 2.33 -2.39 1.38
C 1.49 -0.40 -0.40
C 0.02 -0.69 -0.07
H -2.17 0.84 1.00
S 2.57 -0.68 0.99
C -0.76 0.49 -0.66

CS(=O)(=O)[C@@H]1CC[C@H](/C=C\N)C1, C8H15NO2S:

Frequencies (harmonic, cm-1): 15, 36, 68, 108, 156, 196, 198, 221, 248, 284, 305, 331, 371, 419, 498, 505, 524, 538, 626, 639, 653, 709, 753, 780, 843, 904, 927, 946, 961, 967, 976, 982, 1026, 1036, 1076, 1096, 1121, 1155, 1176, 1184, 1232, 1250, 1270, 1290, 1310, 1312, 1332, 1340, 1346, 1351, 1366, 1382, 1460, 1463, 1464, 1487, 1496, 1509, 1658, 1731, 3014, 3047, 3052, 3062, 3064, 3086, 3110, 3115, 3122, 3164, 3168, 3175, 3192, 3572, 3674
Zero-point energy: 6.275 eV
Entropy at 298.15 K (vibrations below 60 cm^-1 counted as 60): 470.6 J/(mol K)
Rotational constants (GHz): 1.995, 0.392, 0.372

27
C8H15NO2S
C 0.67 1.57 0.17
N 3.44 -1.27 1.74
S -2.54 0.48 -1.07
C -0.78 1.67 0.62
C -0.21 -0.62 -0.09
H -3.80 -1.08 -2.22
H 2.37 -0.20 -1.29
H 1.09 -0.03 1.52
H 2.82 -0.77 2.35
H -2.25 -1.78 -1.67
H -0.30 -1.63 0.31
C 1.04 0.11 0.43
C 2.30 -0.34 -0.22
H -3.60 -1.55 -0.51
C 3.34 -0.92 0.39
H 4.20 -1.23 -0.20
H 0.74 1.77 -0.90
O -3.66 1.24 -0.59
H -1.33 2.49 0.15
C -3.10 -1.16 -1.39
H -1.99 -0.10 1.10
H 1.32 2.28 0.68
O -1.82 0.94 -2.22
H -0.12 -0.70 -1.18
H 4.38 -1.28 2.09
H -0.84 1.82 1.70
C -1.39 0.29 0.28